Computed conformers (gas phase, atoms numbered as in the SMILES, hydrogens last, from a machine-learned potential, ±0.004 eV)

**CO[C@@H]1C[C@@H](C)[C@H](O)NCO[C@]1(Br)C#N**

| conformer | shape | relative energy (eV) |
| --- | --- | --- |
| 1 | C1-O2-C3-C4 -83°; C5-C7-O8-H27 -155°; hydrogen bond N9-H···O2 2.04 Å | 0.000 |
| 2 | C1-O2-C3-C4 -119°; C5-C7-O8-H27 180° | 0.080 |
| 3 | C1-O2-C3-C4 -80°; C5-C7-O8-H27 -43°; hydrogen bond O8-H···O2 1.94 Å | 0.295 |
| 4 | C1-O2-C3-C4 -90°; C5-C7-O8-H27 -71° | 0.307 |
| 5 | C1-O2-C3-C4 -104°; C5-C7-O8-H27 -64° | 0.336 |

**CO[C@@H]1C[C@@H](C)[C@@H](OC)C1**

| conformer | shape | relative energy (eV) |
| --- | --- | --- |
| 1 | C1-O2-C3-C4 -79°; C5-C7-O8-C9 -165° | 0.000 |
| 2 | C1-O2-C3-C4 -78°; C5-C7-O8-C9 -168° | 0.001 |
| 3 | C1-O2-C3-C4 -171°; C5-C7-O8-C9 -168° | 0.009 |
| 4 | C1-O2-C3-C4 -169°; C5-C7-O8-C9 -166° | 0.010 |
| 5 | C1-O2-C3-C4 -168°; C5-C7-O8-C9 -71° | 0.041 |

**CO[C@H]1C[C@@H](C)[C@H](OC)C1**

| conformer | shape | relative energy (eV) |
| --- | --- | --- |
| 1 | C1-O2-C3-C4 71°; C5-C7-O8-C9 173° | 0.000 |
| 2 | C1-O2-C3-C4 165°; C5-C7-O8-C9 173° | 0.002 |
| 3 | C1-O2-C3-C4 169°; C5-C7-O8-C9 170° | 0.007 |
| 4 | C1-O2-C3-C4 77°; C5-C7-O8-C9 72° | 0.018 |
| 5 | C1-O2-C3-C4 171°; C5-C7-O8-C9 72° | 0.024 |

**CO[C@@H]1C[C@@H](C)[C@H]1C(=O)N[C@@H]1CC[C@H]2CCC[C@H]2C1**

| conformer | shape | relative energy (eV) |
| --- | --- | --- |
| 1 | C1-O2-C3-C4 -74°; C5-C7-C8-O9 -32°; C7-C8-N10-C11 -179°; C8-N10-C11-C12 -153°; N10 on C11 equatorial; C15 on C14 equatorial; C17 on C18 axial | 0.000 |
| 2 | C1-O2-C3-C4 -73°; C5-C7-C8-O9 -31°; C7-C8-N10-C11 -180°; C8-N10-C11-C12 -142°; N10 on C11 equatorial; C15 on C14 equatorial; C17 on C18 axial | 0.002 |
| 3 | C1-O2-C3-C4 -77°; C5-C7-C8-O9 82°; C7-C8-N10-C11 177°; C8-N10-C11-C12 -80°; N10 on C11 equatorial; C15 on C14 equatorial; C17 on C18 axial | 0.016 |
| 4 | C1-O2-C3-C4 -79°; C5-C7-C8-O9 94°; C7-C8-N10-C11 -10°; C8-N10-C11-C12 -86°; N10 on C11 equatorial; C15 on C14 equatorial; C17 on C18 axial | 0.103 |
| 5 | C1-O2-C3-C4 177°; C5-C7-C8-O9 81°; C7-C8-N10-C11 171°; C8-N10-C11-C12 -79° | 0.156 |

**CO[C@@H]1C[C@@H](C)[C@H]1C(=O)N[C@H]1CC[C@H]2CCC[C@@H]2C1**

| conformer | shape | relative energy (eV) |
| --- | --- | --- |
| 1 | C1-O2-C3-C4 -77°; C5-C7-C8-O9 84°; C7-C8-N10-C11 176°; C8-N10-C11-C12 110°; N10 on C11 axial; C15 on C14 equatorial; C17 on C18 equatorial | 0.000 |
| 2 | C1-O2-C3-C4 49°; C5-C7-C8-O9 70°; C7-C8-N10-C11 178°; C8-N10-C11-C12 79°; N10 on C11 axial; C15 on C14 equatorial; C17 on C18 equatorial | 0.142 |
| 3 | C1-O2-C3-C4 178°; C5-C7-C8-O9 84°; C7-C8-N10-C11 171°; C8-N10-C11-C12 156° | 0.189 |
| 4 | C1-O2-C3-C4 -73°; C5-C7-C8-O9 -35°; C7-C8-N10-C11 173°; C8-N10-C11-C12 159° | 0.192 |
| 5 | C1-O2-C3-C4 179°; C5-C7-C8-O9 70°; C7-C8-N10-C11 177°; C8-N10-C11-C12 79° | 0.238 |

**CO[C@@H]1C[C@H](C)[C@@H]1C(=O)N[C@@H]1CC[C@@H]2CCC[C@@H]2C1**

| conformer | shape | relative energy (eV) |
| --- | --- | --- |
| 1 | C1-O2-C3-C4 -79°; C5-C7-C8-O9 65°; C7-C8-N10-C11 179°; C8-N10-C11-C12 -157°; N10 on C11 equatorial; C15 on C14 axial; C17 on C18 equatorial; hydrogen bond N10-H···O2 1.94 Å | 0.000 |
| 2 | C1-O2-C3-C4 -80°; C5-C7-C8-O9 67°; C7-C8-N10-C11 178°; C8-N10-C11-C12 -75°; N10 on C11 axial; C15 on C14 equatorial; C17 on C18 axial; hydrogen bond N10-H···O2 1.95 Å | 0.031 |
| 3 | C1-O2-C3-C4 -80°; C5-C7-C8-O9 71°; C7-C8-N10-C11 179°; C8-N10-C11-C12 -72°; N10 on C11 axial; C15 on C14 equatorial; C17 on C18 axial; hydrogen bond N10-H···O2 1.93 Å | 0.042 |
| 4 | C1-O2-C3-C4 -180°; C5-C7-C8-O9 84°; C7-C8-N10-C11 -179°; C8-N10-C11-C12 -79°; hydrogen bond N10-H···O2 1.96 Å | 0.048 |
| 5 | C1-O2-C3-C4 -179°; C5-C7-C8-O9 82°; C7-C8-N10-C11 179°; C8-N10-C11-C12 -79°; hydrogen bond N10-H···O2 1.95 Å | 0.083 |